A relaxed molecule: calculated positions (Å); atoms in the order of the SMILES, hydrogens last

O/C=C/C(F)F

Bonds of each atom but hydrogen, with their lengths:
O1: C2 1.35, H7 0.96
C2: O1 1.35, C3 1.34, H8 1.08
C3: C2 1.34, C4 1.48, H9 1.08
C4: C3 1.48, F5 1.36, F6 1.37, H10 1.09
F5: C4 1.36
F6: C4 1.37

C2=C3 E: O1 and C4 on opposite sides

10
O/C=C/C(F)F
O 1.41 1.49 -1.16
C 0.74 0.84 -0.19
C -0.11 -0.18 -0.35
C -0.77 -0.78 0.83
F -2.12 -0.69 0.72
F -0.49 -2.12 0.91
H 1.19 1.10 -2.01
H 0.96 1.25 0.79
H -0.34 -0.59 -1.32
H -0.47 -0.32 1.77